Conformers of CCOc1csc(COC[C@@H]2C[C@@]3(C#N)CSCC[C@@]3(C=O)C2)c1 (computed, isolated molecules, atoms numbered as in the SMILES, hydrogens last, machine-learned potential, ±0.004 eV)

conformer: shape, ΔE (eV)
1: C1-C2-O3-C4 180°; C2-O3-C4-C5 0°; S6-C7-C8-O9 -117°; C7-C8-O9-C10 68°; C8-O9-C10-C11 -179°; C12 on C13 axial; C14 on C13 equatorial; C21 on C20 axial; C23 on C20 equatorial, 0.000
2: C1-C2-O3-C4 72°; C2-O3-C4-C5 -166°; S6-C7-C8-O9 162°; C7-C8-O9-C10 -174°; C8-O9-C10-C11 -177°; C12 on C13 axial; C14 on C13 equatorial; C21 on C20 axial; C23 on C20 equatorial, 0.064
3: C1-C2-O3-C4 -179°; C2-O3-C4-C5 -1°; S6-C7-C8-O9 -50°; C7-C8-O9-C10 -68°; C8-O9-C10-C11 173°; C12 on C13 axial; C14 on C13 equatorial; C21 on C20 axial; C23 on C20 equatorial, 0.065
4: C1-C2-O3-C4 -75°; C2-O3-C4-C5 171°; S6-C7-C8-O9 -116°; C7-C8-O9-C10 75°; C8-O9-C10-C11 -154°; C12 on C13 axial; C14 on C13 equatorial; C21 on C20 axial; C23 on C20 equatorial, 0.077
5: C1-C2-O3-C4 68°; C2-O3-C4-C5 -152°; S6-C7-C8-O9 65°; C7-C8-O9-C10 69°; C8-O9-C10-C11 -163°; C12 on C13 equatorial; C14 on C13 axial; C21 on C20 equatorial; C23 on C20 axial, 0.092